## Electron affinities of radicals (calculated, gas phase, 298.15 K, machine-learned potential, ±0.02 eV)

| radical | anion | electron affinity (eV) |
| --- | --- | --- |
| COC[N]C(=O)CF | COC[N-]C(=O)CF | 3.162 |
| COCNC(=O)[CH]F | COCNC(=O)[CH-]F | 1.648 |
| C=C(C)[CH]S(C)=O | C=C(C)[CH-]S(C)=O | 1.714 |
| [CH2]S(=O)CC(=C)C | C=C(C)CS([CH2-])=O | 1.804 |